## Conformers (computed, isolated molecules, atoms numbered as in the SMILES, hydrogens last, ±0.1 kcal/mol)

### CC(CS(C)(=O)=O)CS(C)(=O)=O

| conformer | shape | energy above the lowest (kcal/mol) |
| --- | --- | --- |
| 1 | C1-C2-C3-S4 163°; C2-C3-S4-C5 -172°; C1-C2-C8-S9 -93°; C2-C8-S9-C10 -74° | 0.00 |
| 2 | C1-C2-C3-S4 -157°; C2-C3-S4-C5 76°; C1-C2-C8-S9 86°; C2-C8-S9-C10 80° | 0.92 |
| 3 | C1-C2-C3-S4 -59°; C2-C3-S4-C5 -159°; C1-C2-C8-S9 174°; C2-C8-S9-C10 -167° | 1.64 |
| 4 | C1-C2-C3-S4 -50°; C2-C3-S4-C5 -161°; C1-C2-C8-S9 -159°; C2-C8-S9-C10 71° | 1.70 |
| 5 | C1-C2-C3-S4 -61°; C2-C3-S4-C5 89°; C1-C2-C8-S9 -174°; C2-C8-S9-C10 -95° | 1.88 |

### C[C@@H](CS)CBr

| conformer | shape | energy above the lowest (kcal/mol) |
| --- | --- | --- |
| 1 | C1-C2-C3-S4 -178°; C2-C3-S4-H13 -80°; C1-C2-C5-Br6 -67° | 0.00 |
| 2 | C1-C2-C3-S4 67°; C2-C3-S4-H13 82°; C1-C2-C5-Br6 179° | 0.12 |
| 3 | C1-C2-C3-S4 -172°; C2-C3-S4-H13 64°; C1-C2-C5-Br6 68° | 1.19 |
| 4 | C1-C2-C3-S4 -64°; C2-C3-S4-H13 -67°; C1-C2-C5-Br6 -64° | 1.37 |
| 5 | C1-C2-C3-S4 -67°; C2-C3-S4-H13 74°; C1-C2-C5-Br6 -63° | 1.40 |

### C[C@@H](CS)CC(=O)O

| conformer | shape | energy above the lowest (kcal/mol) |
| --- | --- | --- |
| 1 | C1-C2-C3-S4 -174°; C2-C3-S4-H15 64°; C1-C2-C5-C6 70°; C2-C5-C6-O7 19°; C5-C6-O8-H18 -178° | 0.00 |
| 2 | C1-C2-C3-S4 65°; C2-C3-S4-H15 80°; C1-C2-C5-C6 -179°; C2-C5-C6-O7 98°; C5-C6-O8-H18 178° | 0.01 |
| 3 | C1-C2-C3-S4 65°; C2-C3-S4-H15 83°; C1-C2-C5-C6 173°; C2-C5-C6-O7 -15°; C5-C6-O8-H18 178° | 0.27 |
| 4 | C1-C2-C3-S4 65°; C2-C3-S4-H15 -72°; C1-C2-C5-C6 69°; C2-C5-C6-O7 14°; C5-C6-O8-H18 -178° | 0.58 |
| 5 | C1-C2-C3-S4 -66°; C2-C3-S4-H15 74°; C1-C2-C5-C6 169°; C2-C5-C6-O7 -12°; C5-C6-O8-H18 178° | 0.72 |

### C[C@@H](CS)CC(F)(F)F

| conformer | shape | energy above the lowest (kcal/mol) |
| --- | --- | --- |
| 1 | C1-C2-C3-S4 64°; C2-C3-S4-H16 83°; C1-C2-C5-C6 173°; C2-C5-C6-F7 -50° | 0.00 |
| 2 | C1-C2-C3-S4 66°; C2-C3-S4-H16 -74°; C1-C2-C5-C6 170°; C2-C5-C6-F7 70° | 0.29 |
| 3 | C1-C2-C3-S4 65°; C2-C3-S4-H16 -72°; C1-C2-C5-C6 67°; C2-C5-C6-F7 171° | 0.70 |
| 4 | C1-C2-C3-S4 -63°; C2-C3-S4-H16 75°; C1-C2-C5-C6 172°; C2-C5-C6-F7 -48° | 1.19 |
| 5 | C1-C2-C3-S4 -66°; C2-C3-S4-H16 76°; C1-C2-C5-C6 64°; C2-C5-C6-F7 48° | 1.22 |

### C[C@@H](CS)CCc1ccccc1

| conformer | shape | energy above the lowest (kcal/mol) |
| --- | --- | --- |
| 1 | C1-C2-C3-S4 -172°; C2-C3-S4-H19 64°; C1-C2-C5-C6 66°; C2-C5-C6-C7 59°; C5-C6-C7-C8 -113° | 0.00 |
| 2 | C1-C2-C3-S4 65°; C2-C3-S4-H19 74°; C1-C2-C5-C6 178°; C2-C5-C6-C7 -58°; C5-C6-C7-C8 117° | 0.05 |
| 3 | C1-C2-C3-S4 62°; C2-C3-S4-H19 75°; C1-C2-C5-C6 65°; C2-C5-C6-C7 61°; C5-C6-C7-C8 -108° | 0.44 |
| 4 | C1-C2-C3-S4 -67°; C2-C3-S4-H19 74°; C1-C2-C5-C6 62°; C2-C5-C6-C7 174°; C5-C6-C7-C8 -90° | 0.66 |
| 5 | C1-C2-C3-S4 -172°; C2-C3-S4-H19 -83°; C1-C2-C5-C6 -54°; C2-C5-C6-C7 -73°; C5-C6-C7-C8 -66° | 1.03 |

### CC(CS)CS

| conformer | shape | energy above the lowest (kcal/mol) |
| --- | --- | --- |
| 1 | C1-C2-C3-S4 179°; C2-C3-S4-H13 60°; C1-C2-C5-S6 -67°; C2-C5-S6-H16 -84° | 0.00 |
| 2 | C1-C2-C3-S4 174°; C2-C3-S4-H13 -66°; C1-C2-C5-S6 63°; C2-C5-S6-H16 -73° | 0.26 |
| 3 | C1-C2-C3-S4 -66°; C2-C3-S4-H13 -70°; C1-C2-C5-S6 172°; C2-C5-S6-H16 -67° | 0.76 |
| 4 | C1-C2-C3-S4 68°; C2-C3-S4-H13 178°; C1-C2-C5-S6 179°; C2-C5-S6-H16 77° | 0.88 |
| 5 | C1-C2-C3-S4 -64°; C2-C3-S4-H13 -66°; C1-C2-C5-S6 -65°; C2-C5-S6-H16 72° | 1.06 |